**Geometry and vibrations (calculated, isolated molecules, Å, at the energy minimum)**

**NC(=O)/C=C(\O)CCl, C4H6ClNO2**

14
C4H6ClNO2
C 1.3857 -0.6468 -0.1577
H -0.3749 -1.3978 -1.2990
O 1.2289 -1.5605 -0.9802
C -2.1662 0.8170 0.0901
C 0.2927 0.2155 0.2731
H 0.4561 0.9997 0.9930
O -1.2313 -0.9188 -1.1344
H 3.3727 -0.9819 0.0916
H 2.7503 0.3345 1.0341
N 2.6015 -0.4116 0.3840
H -2.9230 0.1473 0.4898
C -0.9401 0.0243 -0.2422
H -2.5509 1.2731 -0.8180
Cl -1.9015 2.1062 1.2758

Frequencies (harmonic, cm-1): 68, 123, 146, 148, 161, 271, 400, 438, 503, 536, 575, 676, 756, 800, 817, 933, 943, 945, 998, 1095, 1189, 1204, 1287, 1352, 1427, 1472, 1489, 1625, 1692, 1717, 3092, 3149, 3176, 3240, 3618, 3760
Zero-point energy: 274.1 kJ/mol
Entropy at 298.15 K (vibrations below 60 cm^-1 counted as 60): 385.1 J/(mol K)
Rotational constants (GHz): 3.236, 0.927, 0.724

**C/N=C/C=C\Br, C4H6BrN**

12
C4H6BrN
N -0.4636 -1.1627 0.0552
H -0.0755 0.6330 -0.9091
Br 1.2165 3.0571 -0.2014
H -1.1447 -0.9426 -1.9543
H -2.1409 -1.9499 -0.8755
H -0.6086 -2.5679 -1.4630
C 0.6783 0.5968 1.1474
C 1.2157 1.8161 1.2154
C -1.1215 -1.6658 -1.1328
C 0.0068 0.0199 -0.0077
H 1.7007 2.1974 2.0987
H 0.7367 -0.0314 2.0271

Frequencies (harmonic, cm-1): 106, 108, 195, 213, 271, 451, 494, 573, 690, 736, 956, 968, 1036, 1097, 1139, 1162, 1228, 1324, 1392, 1442, 1488, 1506, 1636, 1692, 3000, 3052, 3094, 3115, 3182, 3236
Zero-point energy: 242.7 kJ/mol
Entropy at 298.15 K (vibrations below 60 cm^-1 counted as 60): 356.2 J/(mol K)
Rotational constants (GHz): 6.716, 0.866, 0.770